Reaction thermochemistry (calculated, isolated molecules, 298.15 K, from a machine-learned potential, ±0.6 kcal/mol)

| reaction | type | ΔH (kcal/mol) |
| --- | --- | --- |
| CC(=O)OC=CC#N + O = CC(=O)OC=CC(N)=O | addition of water to the C≡N bond | -17.8 |
| CC(=O)OC=CC#N + C=CC=C = CC(=O)OC1CC=CCC1C#N | Diels-Alder reaction with 1,3-butadiene | -41.3 |
| CC(C)(C)C=CC#N + O = CC(C)(C)C=CC(N)=O | addition of water to the C≡N bond | -17.4 |
| CC(C)(C)C=CC#N + Cl = CC(C)(C)CC(Cl)C#N | addition of hydrogen chloride to the C=C bond | -6.4 |
| COCC=CC#N + [H][H] = COCCCC#N | hydrogenation of the C=C bond | -29.9 |
| COCC=CC#N + ClCl = N#CC=CCOCCl + Cl | chlorination of a saturated carbon | -30.8 |
| CS(=O)C=CC#N + C = C=CS(C)=O + CC#N | exchange of groups with methane | 1.7 |
| CS(=O)C=CC#N + O = CS(=O)CC(O)C#N | addition of water to the C=C bond | -9.3 |
| N#CC=CC(F)(F)F + Cl = N#CC(Cl)CC(F)(F)F | addition of hydrogen chloride to the C=C bond | -10.4 |
| N#CC=CC(F)(F)F + BrBr = N#CC(Br)C(Br)C(F)(F)F | addition of bromine to the C=C bond | -16.9 |
| N#CC=CCCl + Cl = N#CCC(Cl)CCl | addition of hydrogen chloride to the C=C bond | -14.4 |
| N#CC=CCCl + O = N#CC=CCO + Cl | exchange of chlorine for hydroxyl | 4.6 |